Isomers (computed, isolated molecules, 298.15 K)

C10H10O2 (±0.9 kJ/mol):

isomer: enthalpy above the lowest of these (kJ/mol)
O=Cc1cccc(/C=C/CO)c1: 0
O=Cc1cccc(/C=C\CO)c1: 9

C8H13NO4 (±1 kJ/mol):

COC(=O)[C@@H]1C[C@@H](N(C)C)OC1=O: 0
COC(=O)[C@@H]1C[C@H](N(C)C)OC1=O: 1

C14H19FN2O (±1.2 kJ/mol):

CC(=O)N[C@@H](Cc1cccc(F)c1)[C@@H]1CCCN1: 0
CC(=O)N[C@@H](Cc1cccc(F)c1)[C@H]1CCCN1: 8

C12H16N2O (±3 kJ/mol):

O=C(Nc1ccccc1)C1CCNCC1: 0
C=C(C)[C@@H](N)C(=O)NCc1ccccc1: 38
C=CCC(=O)N(C)Cc1ccc(N)cc1: 66

C9H16F2N4O2S2Si (±1.3 kJ/mol):

COC(=O)[C@@H](SC)[Si@@](CCN)(CC(F)F)c1nnns1: 0
COC(=O)[C@@H](SC)[Si@](CCN)(CC(F)F)c1nnns1: 3

C6H6N2O4S (±2 kJ/mol):

O=C(O)[C@@H](N[N+](=O)[O-])c1cccs1: 0
CS(=O)(=O)c1cccnc1[N+](=O)[O-]: 60

C15H19N (±3 kJ/mol):

Nc1ccc([C@@H]2CCC=C2C2CCC2)cc1: 126
CC#C[C@H]1CC[C@H](c2ccc(N)cc2)CC1: 137
Cc1ccc([C@H]2CC[C@H](CC#N)CC2)cc1: 0
C=C[C@@H](N/C=C\Cc1ccccc1)C(=C)C: 205

C9H15F2NS (±1 kJ/mol):

FC(F)[C@@H]1CCCC[C@H]2SCN[C@@H]21: 17
FC(F)[C@@H]1CCCC[C@@H]2SCN[C@@H]21: 16
FC(F)[C@@H]1CCCC[C@@H]2SCN[C@H]21: 0
FC(F)[C@@H]1CCCC[C@H]2SCN[C@H]21: 10